**Electron affinities of radicals (calculated, isolated molecules, 298.15 K, from a machine-learned potential, ±0.5 kcal/mol)**

radical: anion, electron affinity (kcal/mol)
N#Cc1cccnc1C([O])=O: N#Cc1cccnc1C(=O)[O-], 91.6